Calculated electron affinities of radicals (isolated molecules, 298.15 K, ±0.6 kcal/mol):

| radical | anion | electron affinity (kcal/mol) |
| --- | --- | --- |
| CCOC(=O)[C](O)Cc1ccccc1 | CCOC(=O)[C-](O)Cc1ccccc1 | 30.5 |
| [CH2]C(=O)OC(CC#CC)OC | [CH2-]C(=O)OC(CC#CC)OC | 47.3 |
| CCOC(=O)C([O])Cc1ccccc1 | CCOC(=O)C([O-])Cc1ccccc1 | 58.9 |